Effects of one substituent, calculated (isolated molecules, 298.15 K, from a machine-learned potential, ±0.6 kcal/mol):

Bond dissociation enthalpy:

substituent	molecule	product	bond dissociation enthalpy (kcal/mol)
methyl	CC(C)COC(=O)C(C)N	CC(C)COC(=O)C(C)[NH] + [H]	101.2
aminomethyl	CC(C)COC(=O)C(N)CN	CC(C)COC(=O)C([NH])CN + [H]	101.3
benzyl	CC(C)COC(=O)C(N)Cc1ccccc1	CC(C)COC(=O)C([NH])Cc1ccccc1 + [H]	101.3
dimethylamino	CC(C)COC(=O)C(N)N(C)C	CC(C)COC(=O)C([NH])N(C)C + [H]	102.8
hydroxy	CC(C)COC(=O)C(N)O	CC(C)COC(=O)C([NH])O + [H]	103.4

substituent	molecule	product	bond dissociation enthalpy (kcal/mol)
isopropyl	CC(C)c1ccc2c(CO)c[nH]c2c1	CC(C)c1[c]cc2c(CO)c[nH]c2c1 + [H]	112.3
cyclopropyl	OCc1c[nH]c2cc(C3CC3)ccc12	OCc1c[nH]c2cc(C3CC3)[c]cc12 + [H]	112.3
methylthio	CSc1ccc2c(CO)c[nH]c2c1	CSc1[c]cc2c(CO)c[nH]c2c1 + [H]	112.4
formyl	O=Cc1ccc2c(CO)c[nH]c2c1	O=Cc1[c]cc2c(CO)c[nH]c2c1 + [H]	113.7
methoxycarbonyl	COC(=O)c1ccc2c(CO)c[nH]c2c1	COC(=O)c1[c]cc2c(CO)c[nH]c2c1 + [H]	113.9

Deprotonation enthalpy:

substituent	molecule	product	deprotonation enthalpy (kcal/mol)
cyano	CCOC(=O)C(N)C#N	CCOC(=O)C([NH-])C#N	370.8
acetamido	CCOC(=O)C(N)NC(C)=O	CCOC(=O)C([NH-])NC(C)=O	373.3
trifluoromethyl	CCOC(=O)C(N)C(F)(F)F	CCOC(=O)C([NH-])C(F)(F)F	375.1
ethynyl	C#CC(N)C(=O)OCC	C#CC([NH-])C(=O)OCC	380.9
benzyl	CCOC(=O)C(N)Cc1ccccc1	CCOC(=O)C([NH-])Cc1ccccc1	382.9